Reaction enthalpies from bond strengths, calculated (isolated molecules, 298.15 K, bond dissociation enthalpies in kcal/mol, machine-learned potential, ±0.6 kcal/mol)

C=Cc1ccc(NC(C)=O)[nH]1 + hydrogen, [H][H] -> acetaldehyde, CC=O + C=Cc1ccc(N)[nH]1: ΔH 12.0 kcal/mol
  broken: C-N in C=Cc1ccc(NC(C)=O)[nH]1 72.4, H-H in hydrogen, [H][H] 104.1
  formed: C-H in acetaldehyde, CC=O 89.1, N-H in C=Cc1ccc(N)[nH]1 75.4

O=C(O)N1CCCC2CCCCC21B(O)O + hydrogen, [H][H] -> formic acid, O=CO + OB(O)C12CCCCC1CCCN2: ΔH 9.2 kcal/mol
  broken: C-N in O=C(O)N1CCCC2CCCCC21B(O)O 96.8, H-H in hydrogen, [H][H] 104.1
  formed: C-H in formic acid, O=CO 98.4, N-H in OB(O)C12CCCCC1CCCN2 93.3